Computed positions (Å), displacements from the relaxed shape (Å), forces (eV/Å, ±0.009) and work on the way back, half of force times distance (eV), a distorted molecule. Atoms in the order of the SMILES, hydrogens last

C=C(/C=C\OC(F)(F)F)c1ccc(C)cc1:

atom x y z dx dy dz Fx Fy Fz work
C1 -1.929 0.717 -1.075 0.006 0.048 -0.024 0.412 -1.467 0.397 0.039
C2 -0.903 -0.103 -0.757 -0.027 -0.016 -0.038 0.602 2.046 0.151 0.027
C3 -0.867 -1.529 -0.786 0.012 0.024 0.032 -3.035 -0.280 -0.424 0.028
C4 -1.935 -2.334 -0.696 -0.026 0.055 0.002 2.597 -3.100 -0.327 0.119
O5 -3.212 -1.957 -0.485 -0.017 -0.028 -0.019 1.172 2.161 -0.596 0.035
C6 -4.043 -2.865 -0.191 0.051 0.008 -0.065 -3.686 -4.763 2.323 0.189
F7 -4.211 -3.915 -1.095 0.041 -0.127 -0.009 0.620 1.897 0.646 0.111
F8 -5.235 -2.315 0.007 0.015 -0.038 -0.074 0.378 -0.057 -0.409 -0.019
F9 -3.783 -3.584 1.006 -0.039 -0.056 0.025 0.315 1.423 -1.685 0.067
C10 0.360 0.476 -0.309 -0.022 -0.052 -0.075 2.492 0.345 2.696 0.137
C11 0.840 1.735 -0.735 0.019 -0.028 -0.011 -0.149 0.395 -0.637 0.003
C12 2.030 2.355 -0.256 0.051 0.006 -0.019 -2.711 -0.745 -0.956 0.062
C13 2.690 1.698 0.773 -0.055 -0.027 0.023 3.072 3.067 -1.190 0.140
C14 3.986 2.348 1.246 -0.002 -0.032 -0.037 -1.108 0.923 3.185 0.073
C15 2.355 0.475 1.174 0.038 -0.014 -0.050 -2.714 -3.402 1.843 0.074
C16 1.138 -0.166 0.759 -0.019 -0.061 0.021 1.581 5.695 -3.708 0.228
H17 -1.905 1.770 -0.890 -0.006 0.027 0.045 0.015 0.273 -0.141 0.000
H18 -2.804 0.209 -1.394 0.042 -0.026 0.039 -0.910 0.273 -0.366 0.030
H19 0.029 -1.996 -1.031 -0.046 0.039 -0.041 1.406 -0.783 -0.088 0.046
H20 -1.756 -3.467 -0.767 0.052 -0.007 0.017 -0.576 1.889 0.110 0.021
H21 0.221 2.227 -1.513 -0.038 -0.026 -0.007 0.703 -0.190 0.448 0.012
H22 2.287 3.323 -0.719 -0.014 0.021 -0.082 0.215 -0.651 0.679 0.036
H23 4.572 2.719 0.463 -0.084 0.047 -0.010 0.899 0.193 -1.296 0.027
H24 3.769 3.295 1.886 0.029 0.013 0.041 0.068 -1.465 -0.990 0.029
H25 4.592 1.722 1.938 0.062 0.012 -0.008 -0.423 0.151 -0.734 0.009
H26 2.887 0.014 2.022 -0.009 0.033 0.036 -0.066 0.178 -0.663 0.009
H27 0.870 -1.053 1.091 0.029 0.007 -0.044 -1.166 -4.005 1.731 0.069

Sum of the work: 1.599 eV. Energy above the relaxed shape: 1.600 eV